Calculated electron affinities of radicals (isolated molecules, 298.15 K, machine-learned potential, ±0.5 kcal/mol)

radical	anion	electron affinity (kcal/mol)
COC(C)=N[CH]C(C)=O	COC(C)=N[CH-]C(C)=O	37.4
CN(C)C[CH]S(C)=O	CN(C)C[CH-]S(C)=O	40.0
[CH2]S(=O)CCN(C)C	[CH2-]S(=O)CCN(C)C	40.5
[CH2]C(=O)CN=C(C)OC	[CH2-]C(=O)CN=C(C)OC	45.8
CC(C[O])CC(F)(F)F	CC(C[O-])CC(F)(F)F	53.2
[O]CCSCC(F)(F)F	[O-]CCSCC(F)(F)F	59.5